Calculated forces (kJ/mol/Å, ±0.9) and positions (Å), distorted molecules. Atoms in the order of the SMILES, hydrogens last

**CCC(=O)/C=C(/O)F**

Energy above the relaxed shape: 22.2 kJ/mol

atom Fx Fy Fz x y z
C1 -52.6 -189.2 -182.9 2.243 -0.712 0.754
C2 78.8 45.2 33.0 0.734 -0.472 0.613
C3 70.4 -37.2 67.5 0.374 0.322 -0.633
O4 -2.6 7.4 -13.1 1.233 0.674 -1.420
C5 16.1 148.3 -226.9 -1.011 0.665 -0.876
C6 -44.8 -7.7 31.3 -2.083 0.415 -0.152
O7 -21.5 -125.9 222.9 -3.338 0.751 -0.421
F8 -24.5 -19.1 22.0 -2.036 -0.230 0.987
H9 -23.7 73.0 62.4 2.580 -1.334 -0.124
H10 39.5 65.9 26.7 2.806 0.188 0.713
H11 -4.6 34.7 46.6 2.477 -1.354 1.594
H12 -29.4 4.3 -8.6 0.404 0.075 1.498
H13 -13.2 -31.4 5.4 0.178 -1.398 0.596
H14 9.7 -88.1 114.1 -1.157 1.285 -1.812
H15 2.3 119.7 -200.5 -3.402 1.239 -1.198

**CC(=N)C[S@@](C)=O**

Energy above the relaxed shape: 55.2 kJ/mol

atom Fx Fy Fz x y z
C1 136.6 8.6 -134.6 1.036 1.462 -0.926
C2 -666.1 313.1 310.5 0.360 0.912 0.205
N3 370.0 -211.9 -138.6 -0.812 1.486 0.724
C4 106.5 -84.5 6.0 0.764 -0.283 0.913
S5 -5.8 -24.0 -6.9 0.281 -1.815 0.046
C6 3.7 1.7 -2.5 -1.494 -1.645 0.228
O7 1.2 3.8 3.7 0.582 -1.636 -1.397
H8 17.7 5.9 -23.6 1.085 0.673 -1.678
H9 19.4 5.9 -22.2 2.058 1.692 -0.626
H10 -11.2 -11.2 20.1 0.580 2.354 -1.349
H11 23.1 -1.5 -18.9 -1.063 2.315 0.185
H12 12.6 -30.5 14.8 1.853 -0.318 0.924
H13 -9.3 22.2 -11.1 0.377 -0.372 1.927
H14 1.1 -0.8 -0.2 -1.926 -2.507 -0.273
H15 0.7 3.4 1.5 -1.823 -0.720 -0.238
H16 -0.3 -0.2 2.3 -1.749 -1.652 1.285

**C#C/N=C/C=C\Oc1ccccc1**

Energy above the relaxed shape: 65.2 kJ/mol

atom Fx Fy Fz x y z
C1 -1.1 0.6 1.5 0.735 1.814 5.574
C2 -3.6 2.4 8.6 1.275 1.513 4.535
N3 -23.8 5.7 15.5 1.974 1.186 3.437
C4 202.9 -32.4 -69.0 1.323 0.943 2.350
C5 -1077.3 55.1 -138.0 2.164 0.570 1.156
C6 230.0 17.9 147.5 1.427 0.337 -0.019
O7 40.2 12.2 54.8 0.088 0.504 -0.172
C8 -0.4 -8.5 -9.0 -0.522 -0.189 -1.195
C9 3.7 -1.4 1.6 -1.623 0.418 -1.787
C10 0.2 -1.3 0.2 -2.300 -0.248 -2.799
C11 -2.2 2.0 -0.9 -1.880 -1.508 -3.218
C12 1.9 -2.4 0.0 -0.783 -2.104 -2.611
C13 -0.8 2.6 2.3 -0.098 -1.452 -1.590
H14 0.3 -0.1 -0.3 0.250 2.079 6.479
H15 11.3 -7.9 -27.6 0.237 1.001 2.309
H16 632.9 -44.8 27.2 3.111 0.504 1.202
H17 -14.7 -3.5 -16.4 1.968 0.046 -0.911
H18 -0.5 2.3 1.0 -1.928 1.397 -1.450
H19 0.7 0.1 0.2 -3.156 0.220 -3.263
H20 -0.1 0.1 0.0 -2.409 -2.022 -4.007
H21 -0.8 1.8 0.2 -0.459 -3.088 -2.919
H22 1.3 -0.2 0.5 0.734 -1.929 -1.094

**O=C(/C=C/c1ccc(C(F)(F)F)cc1)OCCl**

Energy above the relaxed shape: 1128.1 kJ/mol

atom Fx Fy Fz x y z
O1 561.0 -261.1 198.2 -0.675 2.789 -2.559
C2 -1669.2 -148.6 342.9 0.568 2.240 -2.197
C3 26.1 336.3 -379.8 0.578 1.088 -1.122
C4 786.7 83.7 -98.7 -0.671 0.640 -0.692
C5 -235.5 -768.5 712.2 -0.464 -0.301 0.247
C6 -157.0 578.0 -541.9 -1.667 -0.747 1.015
C7 187.4 -414.7 394.8 -1.806 -1.679 1.880
C8 -1243.5 -411.7 752.6 -0.526 -2.336 2.127
C9 287.1 -204.8 -767.1 -0.760 -3.386 3.317
F10 -223.8 190.9 126.8 0.155 -4.619 2.749
F11 223.6 131.5 505.2 -0.167 -3.085 4.328
F12 -75.2 -29.6 -15.0 -1.939 -3.832 3.548
C13 908.6 -1220.2 931.1 0.547 -2.078 1.559
C14 414.5 1754.8 -1682.1 0.634 -1.247 0.753
O15 1193.8 40.9 -162.3 1.517 2.641 -2.728
C16 -569.4 369.8 -533.7 1.801 3.718 -3.421
Cl17 19.4 -40.0 93.3 1.526 5.359 -2.796
H18 -208.6 -47.9 104.8 1.700 0.861 -1.031
H19 -306.4 137.1 -133.5 -1.554 0.817 -1.118
H20 126.2 32.1 -39.1 -2.672 -0.276 0.819
H21 182.1 1.3 -102.1 -2.782 -1.866 2.454
H22 -301.7 165.4 -107.5 1.588 -2.719 1.928
H23 -293.8 -150.1 182.2 1.736 -0.890 0.168
H24 62.2 4.0 184.9 0.984 3.720 -4.303
H25 305.7 -128.7 33.8 2.495 3.874 -4.182